# Calculated bond lengths and angles of C=C[C@@H](O/C=C/C(C)(C)C)[S@@](C)=O (isolated molecules, atoms numbered as in the SMILES, hydrogens last)

bond,length (Å)
C1=C2,1.331
C2-C3,1.488
C3-O4,1.398
O4-C5,1.374
C5=C6,1.332
C6-C7,1.509
C7-C8,1.532
C7-C9,1.524
C7-C10,1.532
C3-S11,1.863
S11-C12,1.792
S11=O13,1.485

angle,value (degrees)
C1-C2-C3,124.1
C2-C3-O4,111.2
C2-C3-S11,110.2
O4-C3-S11,110.4
C3-O4-C5,118.1
O4-C5-C6,127.9
C5-C6-C7,124.8
C6-C7-C8,108.1
C6-C7-C9,112.8
C6-C7-C10,108.4
C8-C7-C9,109.2
C8-C7-C10,109.0
C9-C7-C10,109.2
C3-S11-C12,96.6